# Enthalpies of homolysis of O=[N+]([O-])c1cccc(CCCl)c1, computed (isolated molecules, 298.15 K, machine-learned potential, ±2 kJ/mol)

bond: radicals formed, enthalpy of homolysis (kJ/mol)
- C-H: O=[N+]([O-])c1[c]ccc(CCCl)c1 + [H] (hydrogen atom), 485
- C-H: O=[N+]([O-])c1[c]c(CCCl)ccc1 + [H] (hydrogen atom), 482
- C-H: O=[N+]([O-])c1c[c]cc(CCCl)c1 + [H] (hydrogen atom), 475
- C-H: O=[N+]([O-])c1cc[c]c(CCCl)c1 + [H] (hydrogen atom), 474
- C-C: O=[N+]([O-])c1c[c]ccc1 + [CH2]CCl, 432
- C-H: O=[N+]([O-])c1cccc(C[CH]Cl)c1 + [H] (hydrogen atom), 410
- C-H: O=[N+]([O-])c1cccc([CH]CCl)c1 + [H] (hydrogen atom), 372
- C-Cl: [CH2]Cc1cccc([N+](=O)[O-])c1 + [Cl] (chlorine atom), 355
- C-C: [CH2]c1cccc([N+](=O)[O-])c1 + [CH2]Cl, 321
- C-N: O=[N+][O-] + ClCCc1c[c]ccc1, 307